# Conformers (calculated, gas phase, atoms numbered as in the SMILES, hydrogens last, from a machine-learned potential, ±0.4 kJ/mol)

## O=C(/C=C/c1cccs1)OCc1ccco1

conformer,shape,energy above the lowest (kJ/mol)
1,O1-C2-C3-C4 -1°; C3-C4-C5-C6 179°; O1-C2-O10-C11 -2°; C2-O10-C11-C12 -82°; O10-C11-C12-C13 91°,0.0
2,O1-C2-C3-C4 0°; C3-C4-C5-C6 180°; O1-C2-O10-C11 1°; C2-O10-C11-C12 180°; O10-C11-C12-C13 106°,2.6
3,O1-C2-C3-C4 1°; C3-C4-C5-C6 2°; O1-C2-O10-C11 2°; C2-O10-C11-C12 82°; O10-C11-C12-C13 -92°,4.6

## O=C(/C=C/c1ccncc1)OCBr

conformer,shape,energy above the lowest (kJ/mol)
1,O1-C2-C3-C4 -1°; C3-C4-C5-C6 -4°; O1-C2-O11-C12 0°; C2-O11-C12-Br13 180°,0.0
2,O1-C2-C3-C4 180°; C3-C4-C5-C6 -178°; O1-C2-O11-C12 0°; C2-O11-C12-Br13 180°,1.6

## O=C(/C=C\c1ccncc1)OCBr

conformer,shape,energy above the lowest (kJ/mol)
1,O1-C2-C3-C4 12°; C3-C4-C5-C6 35°; O1-C2-O11-C12 -4°; C2-O11-C12-Br13 -83°,0.0
2,O1-C2-C3-C4 155°; C3-C4-C5-C6 139°; O1-C2-O11-C12 -5°; C2-O11-C12-Br13 -83°,0.1
3,O1-C2-C3-C4 -179°; C3-C4-C5-C6 111°; O1-C2-O11-C12 4°; C2-O11-C12-Br13 86°,5.8
4,O1-C2-C3-C4 4°; C3-C4-C5-C6 -37°; O1-C2-O11-C12 0°; C2-O11-C12-Br13 -178°,9.2